Geometry, calculated (isolated molecules, Å, at the energy minimum):

Nc1ccc([C@H]2C[C@H]2C(=O)O)cc1, C10H11NO2

24
C10H11NO2
N 3.5608 -1.1088 -1.5210
C 2.4199 -0.5595 -0.9285
C 1.6753 0.4176 -1.5881
C 0.5753 1.0007 -0.9733
C 0.1887 0.6322 0.3112
C -0.9723 1.2621 0.9972
C -2.1803 1.7224 0.2578
C -2.3011 0.5191 1.1513
C -2.4130 -0.8032 0.5043
O -2.2444 -1.0387 -0.6644
O -2.7127 -1.7683 1.4028
C 0.9402 -0.3433 0.9673
C 2.0400 -0.9323 0.3626
H 3.7974 -2.0260 -1.1810
H 3.5486 -1.0896 -2.5272
H 1.9588 0.7215 -2.5876
H 0.0086 1.7526 -1.5054
H -0.7202 1.8325 1.8821
H -2.6704 2.6291 0.5756
H -2.2213 1.5029 -0.7990
H -2.7952 0.6094 2.1054
H -2.7454 -2.5931 0.9022
H 0.6537 -0.6524 1.9650
H 2.6090 -1.6869 0.8906

Rotational constants (GHz): 1.563, 0.501, 0.455

Nc1ccc([C@H]2C[C@@H]2C(=O)O)cc1, C10H11NO2

24
C10H11NO2
N -3.9991 1.2053 1.1811
C -2.6620 0.8612 0.9673
C -2.1145 -0.2765 1.5583
C -0.8012 -0.6461 1.2929
C -0.0011 0.0983 0.4307
C 1.4132 -0.2737 0.1530
C 1.8424 -1.6944 0.0825
C 1.7592 -0.8891 -1.1945
C 3.0338 -0.4681 -1.8007
O 4.0485 -0.2236 -1.1956
O 2.9503 -0.3692 -3.1443
C -0.5567 1.2365 -0.1568
C -1.8640 1.6158 0.1032
H -4.3766 0.8691 2.0514
H -4.1980 2.1834 1.0527
H -2.7191 -0.8744 2.2282
H -0.3929 -1.5254 1.7728
H 2.1702 0.4148 0.5077
H 1.0926 -2.4610 0.2049
H 2.8369 -1.9346 0.4250
H 0.9457 -1.0893 -1.8733
H 3.8242 -0.0885 -3.4439
H 0.0442 1.8315 -0.8326
H -2.2761 2.4980 -0.3699

Rotational constants (GHz): 2.340, 0.353, 0.325

C=CC/C=C/C(=O)OCC(=O)O, C8H10O4

22
C8H10O4
C -0.4205 2.7874 3.1276
C 0.2247 2.6176 1.9756
C 1.4607 1.7897 1.8192
C 1.3021 0.5993 0.9231
C 0.1446 0.1624 0.4239
C 0.1192 -1.0284 -0.4423
O 1.0630 -1.7012 -0.7700
O -1.1497 -1.3051 -0.8334
C -1.2526 -2.4024 -1.7148
C -0.7620 -2.0400 -3.0976
O -0.4274 -0.9496 -3.4606
O -0.7794 -3.1284 -3.8891
H -0.0723 2.3190 4.0390
H -1.3088 3.3986 3.1911
H -0.1525 3.0955 1.0781
H 2.2702 2.4062 1.4175
H 1.8047 1.4458 2.7983
H 2.2004 0.0484 0.6674
H -0.7987 0.6461 0.6304
H -0.6879 -3.2596 -1.3545
H -2.3076 -2.6578 -1.7709
H -0.4703 -2.8436 -4.7579

Rotational constants (GHz): 2.671, 0.340, 0.333

COCC(=O)c1nnc(OC(F)(F)F)o1, C6H5F3N2O4

20
C6H5F3N2O4
C 2.8685 0.5356 2.9341
O 1.5856 0.0013 3.2125
C 0.6428 0.3226 2.2443
C 0.7922 -0.4992 0.9753
O 1.6510 -1.3232 0.7861
C -0.2312 -0.2234 -0.0669
N -1.1889 0.6392 -0.0180
N -1.8856 0.5309 -1.2251
C -1.2600 -0.3947 -1.8647
O -1.4854 -0.9185 -3.0701
C -2.5509 -0.4217 -3.7963
F -3.6924 -0.6100 -3.1673
F -2.5570 -1.0946 -4.9241
F -2.4023 0.8617 -4.0523
O -0.2134 -0.9297 -1.2329
H 2.8135 1.6221 2.8212
H 3.4967 0.2960 3.7856
H 3.2966 0.0945 2.0342
H -0.3484 0.1258 2.6546
H 0.6685 1.3852 1.9699

Rotational constants (GHz): 2.328, 0.222, 0.214